## Computed bond strengths (isolated molecules, 298.15 K, some bonds left out, from a machine-learned potential, ±0.019 eV)

### OB(O)c1ncn[nH]1

bond: radicals formed, bond dissociation enthalpy (eV)
- B-O: [OH] + O[B]c1ncn[nH]1, 6.615
- C-B: O[B]O + [c]1ncn[nH]1, 5.605
- O-H: [O]B(O)c1ncn[nH]1 + [H], 5.242
- C-H: OB(O)c1n[c]n[nH]1 + [H], 5.157
- N-H: OB(O)C1=NC=N[N]1 + [H], 4.919

### COC(=O)C=O

- C-H: [CH2]OC(=O)C=O + [H], 4.321
- C-O: C[O] + O=[C]C=O, 4.184
- C-H: COC(=O)[C]=O + [H], 3.890
- C-C: CO[C]=O + [CH]=O, 3.418

### C=CCC=C(C)O

- C-H: [CH]=CCC=C(C)O + [H], 4.844
- C-H: C=CC[C]=C(C)O + [H], 4.841
- C-O: C=CCC=[C]C + [OH], 4.774
- C-H: C=[C]CC=C(C)O + [H], 4.676
- C-C: C=CCC=[C]O + [CH3], 4.497
- C-H: [CH2]C(O)=CCC=C + [H], 3.877
- C-C: [CH2]C=C + [CH]=C(C)O, 3.828
- C-C: [CH]=C + [CH2]C=C(C)O, 3.680
- O-H: C=CCC=C(C)[O] + [H], 3.585
- C-H: C=C[CH]C=C(C)O + [H], 3.400

### CC(C)CON=O

- C-H: [CH2]C(C)CON=O + [H], 4.420
- C-H: C[C](C)CON=O + [H], 4.241
- C-H: CC(C)[CH]ON=O + [H], 4.210
- C-C: [CH3] + C[CH]CON=O, 3.867
- C-C: C[CH]C + [CH2]ON=O, 3.767
- C-O: [CH2]C(C)C + [O]N=O, 2.638
- N-O: CC(C)C[O] + [N]=O, 1.802

### NC1CC1

- C-H: NC1[CH]C1 + [H], 4.738
- C-H: N[C]1CC1 + [H], 4.310
- N-H: [NH]C1CC1 + [H], 4.153
- C-N: [NH2] + [CH]1CC1, 4.147

### CSC(C)CN(C)C

- C-H: [CH2]C(CN(C)C)SC + [H], 4.376
- C-H: [CH2]N(C)CC(C)SC + [H], 4.051
- C-H: [CH2]SC(C)CN(C)C + [H], 4.029
- C-H: CS[C](C)CN(C)C + [H], 3.939
- C-H: CSC(C)[CH]N(C)C + [H], 3.901
- C-C: CS[CH]CN(C)C + [CH3], 3.523
- C-N: [CH2]C(C)SC + C[N]C, 3.373
- C-N: C[N]CC(C)SC + [CH3], 3.345
- C-C: C[CH]SC + [CH2]N(C)C, 3.181
- C-S: [CH3] + CC([S])CN(C)C, 3.157
- C-S: C[S] + C[CH]CN(C)C, 3.082

### BCc1ccc(F)cc1

- C-F: BCc1cc[c]cc1 + [F], 5.491
- C-H: BCc1c[c]c(F)cc1 + [H], 4.996
- C-H: BCc1[c]cc(F)cc1 + [H], 4.911
- B-H: [BH]Cc1ccc(F)cc1 + [H], 4.547
- C-C: B[CH2] + Fc1cc[c]cc1, 4.138
- C-B: [BH2] + [CH2]c1ccc(F)cc1, 3.986
- C-H: B[CH]c1ccc(F)cc1 + [H], 3.482